**Bonds broken and formed, computed (gas phase, 298.15 K, bond dissociation enthalpies in kJ/mol, ±2 kJ/mol)**

COC1NC(=O)NC1=O + [H][H] -> O=C1CNC(=O)N1 + CO: ΔH -54 kJ/mol
  broken: C-O in COC1NC(=O)NC1=O 304, H-H in [H][H] 435
  formed: C-H in O=C1CNC(=O)N1 355, O-H in CO 438

O=C1NC(=O)C(CF)N1 + CCl -> CC1NC(=O)NC1=O + FCCl: ΔH -4 kJ/mol
  broken: C-C in O=C1NC(=O)C(CF)N1 322, C-Cl in CCl 350
  formed: C-C in CC1NC(=O)NC1=O 321, C-Cl in FCCl 355